# Calculated electron affinities of radicals (isolated molecules, 298.15 K, ±0.02 eV)

radical,anion,electron affinity (eV)
CP(C)N([NH])C1COCN1,CP(C)N([NH-])C1COCN1,1.042
COc1cscc1C[NH],COc1cscc1C[NH-],1.085
CP(C)N(N)C1COC[N]1,CP(C)N(N)C1COC[N-]1,1.706
N#C[CH]C(c1ccccc1)C(F)F,N#C[CH-]C(c1ccccc1)C(F)F,1.971
CN([CH]C(=O)O)C(=O)CF,CN([CH-]C(=O)O)C(=O)CF,2.157
C=CC1[CH]C(=O)N(F)C1,C=CC1[CH-]C(=O)N(F)C1,2.276
[CH2]S(=O)(=O)c1cocc1Cl,[CH2-]S(=O)(=O)c1cocc1Cl,2.555
[CH2]C(=O)Oc1ccc(C(=O)OC)nc1,[CH2-]C(=O)Oc1ccc(C(=O)OC)nc1,2.602
CC(=O)O[N]C(=O)O,CC(=O)O[N-]C(=O)O,3.041
[O]C(CCO)C(O)Cc1ccc(C(F)(F)F)cc1,[O-]C(CCO)C(O)Cc1ccc(C(F)(F)F)cc1,3.107
CCC1=C[N]C(C=CBr)=C1S(N)(=O)=O,CCc1c[n-]c(C=CBr)c1S(N)(=O)=O,3.116
[O]C(Cc1ccc(C(F)(F)F)cc1)C(O)CCO,[O-]C(Cc1ccc(C(F)(F)F)cc1)C(O)CCO,3.347
CCc1c[nH]c(C=CBr)c1S([NH])(=O)=O,CCc1c[nH]c(C=CBr)c1S([NH-])(=O)=O,3.435
CN(CC([O])=O)C(=O)CF,CN(CC(=O)[O-])C(=O)CF,4.071
CC(=O)ONC([O])=O,CC(=O)ONC(=O)[O-],4.118